## Geometry, calculated (isolated molecules, Å, at the energy minimum)

### O=Cc1ccc([C@H](O)c2cccc3ncccc23)nc1, C16H12N2O2

Rotational constants (GHz): 0.595, 0.215, 0.201

32
O=Cc1ccc([C@H](O)c2cccc3ncccc23)nc1 C16H12N2O2
H 0.096 4.236 0.244
H 1.316 0.182 -2.443
H -0.688 1.740 -2.312
C -3.048 -2.056 1.246
C -0.353 -3.739 -0.377
H -1.805 0.640 -0.380
H -3.850 -2.338 1.918
C 2.043 1.687 1.323
C 0.102 -1.125 -1.320
N -2.241 -3.020 0.869
C -1.908 -0.373 -0.023
H 1.223 4.918 2.247
H 1.751 -1.976 -2.351
C 0.570 3.261 0.286
H -0.554 -4.730 0.005
H -3.636 0.022 1.172
C -1.004 -1.375 -0.453
H 2.735 1.434 2.114
C 0.807 1.196 -0.663
C 1.758 3.958 2.348
C 0.918 -2.166 -1.687
N 0.248 2.403 -0.688
O -0.636 0.804 -2.559
C -2.925 -0.714 0.827
H 1.354 -4.277 -1.528
O 2.533 3.770 3.257
C 1.714 0.795 0.324
C 0.693 -3.480 -1.218
C 1.455 2.955 1.307
C -1.222 -2.693 0.023
C 0.425 0.268 -1.808
H 2.128 -0.203 0.299

### O=Cc1ccc(CCO)c(O)c1, C9H10O3

Rotational constants (GHz): 2.323, 0.503, 0.439

22
O=Cc1ccc(CCO)c(O)c1 C9H10O3
C 2.003 -1.129 -0.541
C 3.230 -1.949 -0.614
H -1.209 2.142 1.500
C -1.619 1.190 -0.389
H 0.829 1.972 -1.176
H -2.442 0.611 -0.815
H 3.108 -2.997 -0.288
C -0.353 0.372 -0.391
H 2.933 0.649 -1.290
H 0.816 -2.748 0.244
H -2.571 0.775 2.648
O -1.446 -1.604 0.482
C 0.834 -1.711 -0.069
C 0.840 0.938 -0.853
C -2.053 1.688 0.977
H -2.014 -0.956 0.928
O 4.304 -1.541 -0.996
C 2.015 0.211 -0.929
C -0.340 -0.967 0.022
H -2.845 2.431 0.868
O -2.548 0.567 1.713
H -1.472 2.058 -1.032